## Bond lengths and angles, computed (gas phase, atoms numbered as in the SMILES, hydrogens last)

### O=C[C@@]1(F)CC[C@@H](Cl)[C@@H]1NC(=O)Nc1ccccn1

| bond | length (Å) |
| --- | --- |
| O1=C2 | 1.205 |
| C2-C3 | 1.518 |
| C3-F4 | 1.388 |
| C3-C5 | 1.543 |
| C5-C6 | 1.535 |
| C6-C7 | 1.515 |
| C7-Cl8 | 1.780 |
| C7-C9 | 1.519 |
| C9-N10 | 1.432 |
| N10-C11 | 1.343 |
| C11=O12 | 1.223 |
| C11-N13 | 1.393 |
| N13-C14 | 1.385 |
| C14:C15 | 1.405 |
| C15:C16 | 1.378 |
| C16:C17 | 1.396 |
| C17:C18 | 1.380 |
| C18:N19 | 1.341 |
| C9-C3 | 1.547 |
| N19:C14 | 1.329 |
| C2-H20 | 1.098 |
| C5-H21 | 1.089 |
| C5-H22 | 1.086 |
| C6-H23 | 1.090 |
| C6-H24 | 1.087 |
| C7-H25 | 1.090 |
| C9-H26 | 1.095 |
| N10-H27 | 1.015 |
| N13-H28 | 1.005 |
| C15-H29 | 1.081 |
| C16-H30 | 1.080 |
| C17-H31 | 1.079 |
| C18-H32 | 1.082 |

| angle | value (degrees) |
| --- | --- |
| O1-C2-C3 | 120.9 |
| C2-C3-F4 | 108.0 |
| C2-C3-C5 | 112.4 |
| C2-C3-C9 | 112.7 |
| F4-C3-C5 | 109.5 |
| F4-C3-C9 | 109.3 |
| C5-C3-C9 | 104.9 |
| C3-C5-C6 | 106.5 |
| C5-C6-C7 | 102.7 |
| C6-C7-Cl8 | 113.9 |
| C6-C7-C9 | 103.1 |
| Cl8-C7-C9 | 112.6 |
| C7-C9-N10 | 111.7 |
| C7-C9-C3 | 102.6 |

### O=C[C@@]1(F)CC[C@H](Cl)[C@H]1NC(=O)Nc1ccccn1

| bond | length (Å) |
| --- | --- |
| O1=C2 | 1.207 |
| C2-C3 | 1.511 |
| C3-F4 | 1.391 |
| C3-C5 | 1.526 |
| C5-C6 | 1.526 |
| C6-C7 | 1.518 |
| C7-Cl8 | 1.780 |
| C7-C9 | 1.530 |
| C9-N10 | 1.435 |
| N10-C11 | 1.345 |
| C11=O12 | 1.223 |
| C11-N13 | 1.392 |
| N13-C14 | 1.385 |
| C14:C15 | 1.405 |
| C15:C16 | 1.377 |
| C16:C17 | 1.396 |
| C17:C18 | 1.380 |
| C18:N19 | 1.341 |
| C9-C3 | 1.565 |
| N19:C14 | 1.330 |
| C2-H20 | 1.098 |
| C5-H21 | 1.091 |
| C5-H22 | 1.088 |
| C6-H23 | 1.090 |
| C6-H24 | 1.087 |
| C7-H25 | 1.090 |
| C9-H26 | 1.091 |
| N10-H27 | 1.014 |
| N13-H28 | 1.005 |
| C15-H29 | 1.081 |
| C16-H30 | 1.080 |
| C17-H31 | 1.079 |
| C18-H32 | 1.082 |

| angle | value (degrees) |
| --- | --- |
| O1-C2-C3 | 121.6 |
| C2-C3-F4 | 107.5 |
| C2-C3-C5 | 113.4 |
| C2-C3-C9 | 115.1 |
| F4-C3-C5 | 108.2 |
| F4-C3-C9 | 107.1 |
| C5-C3-C9 | 105.2 |
| C3-C5-C6 | 103.7 |
| C5-C6-C7 | 100.9 |
| C6-C7-Cl8 | 114.1 |
| C6-C7-C9 | 105.2 |
| Cl8-C7-C9 | 112.4 |
| C7-C9-N10 | 110.2 |
| C7-C9-C3 | 104.4 |

### O=C[C@@]1(F)CCCC[C@@H]1Cl

| bond | length (Å) |
| --- | --- |
| O1=C2 | 1.204 |
| C2-C3 | 1.519 |
| C3-F4 | 1.390 |
| C3-C5 | 1.523 |
| C5-C6 | 1.524 |
| C6-C7 | 1.524 |
| C7-C8 | 1.527 |
| C8-C9 | 1.516 |
| C9-Cl10 | 1.791 |
| C9-C3 | 1.522 |
| C2-H11 | 1.102 |
| C5-H12 | 1.092 |
| C5-H13 | 1.091 |
| C6-H14 | 1.090 |
| C6-H15 | 1.091 |
| C7-H16 | 1.090 |
| C7-H17 | 1.094 |
| C8-H18 | 1.089 |
| C8-H19 | 1.091 |
| C9-H20 | 1.089 |

| angle | value (degrees) |
| --- | --- |
| O1-C2-C3 | 122.0 |
| C2-C3-F4 | 107.1 |
| C2-C3-C5 | 110.7 |
| C2-C3-C9 | 110.7 |
| F4-C3-C5 | 108.6 |
| F4-C3-C9 | 109.2 |
| C5-C3-C9 | 110.4 |
| C3-C5-C6 | 111.4 |
| C5-C6-C7 | 110.9 |
| C6-C7-C8 | 110.9 |
| C7-C8-C9 | 110.1 |
| C8-C9-Cl10 | 110.6 |
| C8-C9-C3 | 112.0 |
| Cl10-C9-C3 | 109.8 |

### O=C[C@@]1(F)CCCC[C@H]1Cl

| bond | length (Å) |
| --- | --- |
| O1=C2 | 1.205 |
| C2-C3 | 1.523 |
| C3-F4 | 1.392 |
| C3-C5 | 1.526 |
| C5-C6 | 1.525 |
| C6-C7 | 1.524 |
| C7-C8 | 1.526 |
| C8-C9 | 1.518 |
| C9-Cl10 | 1.793 |
| C9-C3 | 1.522 |
| C2-H11 | 1.102 |
| C5-H12 | 1.090 |
| C5-H13 | 1.093 |
| C6-H14 | 1.090 |
| C6-H15 | 1.090 |
| C7-H16 | 1.090 |
| C7-H17 | 1.094 |
| C8-H18 | 1.090 |
| C8-H19 | 1.089 |
| C9-H20 | 1.090 |

| angle | value (degrees) |
| --- | --- |
| O1-C2-C3 | 123.7 |
| C2-C3-F4 | 105.4 |
| C2-C3-C5 | 112.7 |
| C2-C3-C9 | 112.3 |
| F4-C3-C5 | 107.6 |
| F4-C3-C9 | 108.1 |
| C5-C3-C9 | 110.5 |
| C3-C5-C6 | 113.0 |
| C5-C6-C7 | 110.6 |
| C6-C7-C8 | 110.7 |
| C7-C8-C9 | 110.2 |
| C8-C9-Cl10 | 110.4 |
| C8-C9-C3 | 112.7 |
| Cl10-C9-C3 | 110.0 |

### O=C[C@@]1(F)CCN[C@@H]1Oc1cnoc1

| bond | length (Å) |
| --- | --- |
| O1=C2 | 1.206 |
| C2-C3 | 1.515 |
| C3-F4 | 1.376 |
| C3-C5 | 1.527 |
| C5-C6 | 1.538 |
| C6-N7 | 1.482 |
| N7-C8 | 1.435 |
| C8-O9 | 1.413 |
| O9-C10 | 1.355 |
| C10:C11 | 1.419 |
| C11:N12 | 1.306 |
| N12:O13 | 1.386 |
| O13:C14 | 1.349 |
| C8-C3 | 1.539 |
| C14:C10 | 1.358 |
| C2-H15 | 1.103 |
| C5-H16 | 1.087 |
| C5-H17 | 1.088 |
| C6-H18 | 1.087 |
| C6-H19 | 1.087 |
| N7-H20 | 1.011 |
| C8-H21 | 1.093 |
| C11-H22 | 1.076 |
| C14-H23 | 1.072 |

| angle | value (degrees) |
| --- | --- |
| O1-C2-C3 | 123.5 |
| C2-C3-F4 | 106.7 |
| C2-C3-C5 | 112.4 |
| C2-C3-C8 | 110.2 |
| F4-C3-C5 | 112.5 |
| F4-C3-C8 | 113.1 |
| C5-C3-C8 | 102.1 |
| C3-C5-C6 | 103.6 |
| C5-C6-N7 | 106.9 |
| C6-N7-C8 | 108.0 |
| N7-C8-O9 | 112.1 |
| N7-C8-C3 | 104.8 |
| O9-C8-C3 | 105.3 |
| C8-O9-C10 | 115.0 |

### O=CC1(/N=C\c2ccc3nsnc3n2)CCCCCC1

| bond | length (Å) |
| --- | --- |
| O1=C2 | 1.206 |
| C2-C3 | 1.533 |
| C3-N4 | 1.465 |
| N4=C5 | 1.271 |
| C5-C6 | 1.486 |
| C6:C7 | 1.433 |
| C7:C8 | 1.364 |
| C8:C9 | 1.415 |
| C9:N10 | 1.342 |
| N10:S11 | 1.612 |
| S11:N12 | 1.604 |
| N12:C13 | 1.345 |
| C13:N14 | 1.352 |
| C3-C15 | 1.539 |
| C15-C16 | 1.529 |
| C16-C17 | 1.528 |
| C17-C18 | 1.524 |
| C18-C19 | 1.526 |
| C19-C20 | 1.531 |
| C20-C3 | 1.541 |
| N14:C6 | 1.314 |
| C13:C9 | 1.430 |
| C2-H21 | 1.104 |
| C5-H22 | 1.090 |
| C7-H23 | 1.081 |
| C8-H24 | 1.080 |
| C15-H25 | 1.088 |
| C15-H26 | 1.095 |
| C16-H27 | 1.093 |
| C16-H28 | 1.091 |
| C17-H29 | 1.092 |
| C17-H30 | 1.095 |
| C18-H31 | 1.092 |
| C18-H32 | 1.094 |
| C19-H33 | 1.091 |
| C19-H34 | 1.094 |
| C20-H35 | 1.091 |
| C20-H36 | 1.091 |

| angle | value (degrees) |
| --- | --- |
| O1-C2-C3 | 123.4 |
| C2-C3-N4 | 113.6 |
| C2-C3-C15 | 110.9 |
| C2-C3-C20 | 104.7 |
| N4-C3-C15 | 109.2 |
| N4-C3-C20 | 104.8 |
| C15-C3-C20 | 113.4 |
| C3-N4-C5 | 124.4 |
| N4-C5-C6 | 131.5 |
| C5-C6-C7 | 116.7 |
| C5-C6-N14 | 119.2 |
| C7-C6-N14 | 124.0 |
| C6-C7-C8 | 120.9 |
| C7-C8-C9 | 116.3 |